Computed reaction energies (gas phase, 298.15 K, ±2 to 5 kJ/mol)

{"reaction": "NC(=O)c1cnc(C(F)(F)F)nc1[N+](=O)[O-] + water (O) → NC(=O)c1cnc(C(F)(F)F)nc1 + nitric acid (O[N+](=O)[O-])", "delta_h_kj_per_mol": 92.6}
{"reaction": "NC(=O)c1cnc(C(F)(F)F)nc1Cl + hydrogen chloride (Cl) → NC(=O)c1cnc(C(F)(F)F)nc1 + chlorine (ClCl)", "delta_h_kj_per_mol": 118.4}
{"reaction": "ammonia (N) + O=C(O)c1cnc(C(F)(F)F)nc1 → NC(=O)c1cnc(C(F)(F)F)nc1 + water (O)", "delta_h_kj_per_mol": -2.2}
{"reaction": "Cc1cnc(C(F)(F)F)nc1 + formamide (NC=O) → NC(=O)c1cnc(C(F)(F)F)nc1 + methane (C)", "delta_h_kj_per_mol": -21.4}
{"reaction": "Cc1ncc(C(N)=O)cn1 + fluoroform (FC(F)F) → NC(=O)c1cnc(C(F)(F)F)nc1 + methane (C)", "delta_h_kj_per_mol": 10.1}
{"reaction": "CC12CCNC1CC(Sc1cccc(C(CCl)[N+](=O)[O-])c1)S2 → C=C(c1cccc(SC2CC3NCCC3(C)S2)c1)[N+](=O)[O-] + hydrogen chloride (Cl)", "delta_h_kj_per_mol": 57.6}
{"reaction": "CC12CCNC1CC(Sc1cccc(C(Br)(CBr)[N+](=O)[O-])c1)S2 → C=C(c1cccc(SC2CC3NCCC3(C)S2)c1)[N+](=O)[O-] + bromine (BrBr)", "delta_h_kj_per_mol": 79.8}
{"reaction": "C=C(c1cccc(SC2SC3(C)CCNC3C2Cl)c1)[N+](=O)[O-] + hydrogen chloride (Cl) → C=C(c1cccc(SC2CC3NCCC3(C)S2)c1)[N+](=O)[O-] + chlorine (ClCl)", "delta_h_kj_per_mol": 126.8}
{"reaction": "C=C(c1cccc(S(=O)C2CC3NCCC3(C)S2)c1)[N+](=O)[O-] + water (O) → C=C(c1cccc(SC2CC3NCCC3(C)S2)c1)[N+](=O)[O-] + hydrogen peroxide (OO)", "delta_h_kj_per_mol": 212.8}
{"reaction": "CC12CCNC1CC(Sc1cccc(C(C)(Br)[N+](=O)[O-])c1)S2 → C=C(c1cccc(SC2CC3NCCC3(C)S2)c1)[N+](=O)[O-] + hydrogen bromide (Br)", "delta_h_kj_per_mol": 48.1}
{"reaction": "CC12CCNC1CC(Sc1cccc(C(C)(Cl)[N+](=O)[O-])c1)S2 → C=C(c1cccc(SC2CC3NCCC3(C)S2)c1)[N+](=O)[O-] + hydrogen chloride (Cl)", "delta_h_kj_per_mol": 44.1}
{"reaction": "C=C(N)c1cccc(SC2CC3NCCC3(C)S2)c1 + 2 water (O) → C=C(c1cccc(SC2CC3NCCC3(C)S2)c1)[N+](=O)[O-] + 3 hydrogen ([H][H])", "delta_h_kj_per_mol": 465.4}
{"reaction": "C=C[N+](=O)[O-] + Cc1cccc(SC2CC3NCCC3(C)S2)c1 → C=C(c1cccc(SC2CC3NCCC3(C)S2)c1)[N+](=O)[O-] + methane (C)", "delta_h_kj_per_mol": -22.2}
{"reaction": "O=C1C=C(C(F)F)C(=O)C(O)C1 → O=C1C=CC(=O)C(C(F)F)=C1 + water (O)", "delta_h_kj_per_mol": 29.8}
{"reaction": "N#CC1(O)C=CC(=O)C=C1C(F)F → O=C1C=CC(=O)C(C(F)F)=C1 + hydrogen cyanide (C#N)", "delta_h_kj_per_mol": 16.9}
{"reaction": "O=C1C=C(C(F)F)C(=O)CC1 → O=C1C=CC(=O)C(C(F)F)=C1 + hydrogen ([H][H])", "delta_h_kj_per_mol": 105.8}
{"reaction": "O=C1C=CC(O)C=C1C(F)F → O=C1C=CC(=O)C(C(F)F)=C1 + hydrogen ([H][H])", "delta_h_kj_per_mol": 57.7}
{"reaction": "COC1(O)C=CC(=O)C=C1C(F)F → O=C1C=CC(=O)C(C(F)F)=C1 + methanol (CO)", "delta_h_kj_per_mol": 23.7}
{"reaction": "CN=C1C=CC(=O)C=C1C(F)F + water (O) → O=C1C=CC(=O)C(C(F)F)=C1 + methylamine (CN)", "delta_h_kj_per_mol": 23.3}
{"reaction": "O=C1C=CC(=NO)C=C1C(F)F + water (O) → O=C1C=CC(=O)C(C(F)F)=C1 + hydroxylamine (NO)", "delta_h_kj_per_mol": 73.9}
{"reaction": "O=C1C=CC(O)(O)C(C(F)F)=C1 → O=C1C=CC(=O)C(C(F)F)=C1 + water (O)", "delta_h_kj_per_mol": 8.4}
{"reaction": "NC(=O)C1CCCC1C1CC1 → N#CC1CCCC1C1CC1 + water (O)", "delta_h_kj_per_mol": 71.8}
{"reaction": "CCCC1CCCC1C#N → N#CC1CCCC1C1CC1 + hydrogen ([H][H])", "delta_h_kj_per_mol": 150.0}
{"reaction": "CC(C)C1CCCC1C#N → N#CC1CCCC1C1CC1 + hydrogen ([H][H])", "delta_h_kj_per_mol": 156.4}
{"reaction": "N#CC1C(Cl)CCC1C1CC1 + hydrogen chloride (Cl) → N#CC1CCCC1C1CC1 + chlorine (ClCl)", "delta_h_kj_per_mol": 125.0}
{"reaction": "N#CC1CCC(Cl)C1C1CC1 + hydrogen chloride (Cl) → N#CC1CCCC1C1CC1 + chlorine (ClCl)", "delta_h_kj_per_mol": 131.5}
{"reaction": "hydrogen cyanide (C#N) + CC1CCCC1C1CC1 → N#CC1CCCC1C1CC1 + methane (C)", "delta_h_kj_per_mol": -43.4}
{"reaction": "N#CC(O)(Cl)CCN + hydrogen chloride (Cl) → N#CC(O)CCN + chlorine (ClCl)", "delta_h_kj_per_mol": 124.1}
{"reaction": "N#CC(O)CC(N)Cl + hydrogen chloride (Cl) → N#CC(O)CCN + chlorine (ClCl)", "delta_h_kj_per_mol": 141.2}
{"reaction": "N#CC=CCN + water (O) → N#CC(O)CCN", "delta_h_kj_per_mol": -39.8}
{"reaction": "NCCC(O)C(N)=O → N#CC(O)CCN + water (O)", "delta_h_kj_per_mol": 93.2}
{"reaction": "N#CC(=O)CCN + hydrogen ([H][H]) → N#CC(O)CCN", "delta_h_kj_per_mol": -92.5}
{"reaction": "hydrogen cyanide (C#N) + CC(O)CCN → N#CC(O)CCN + methane (C)", "delta_h_kj_per_mol": -26.6}
{"reaction": "acetonitrile (CC#N) + NCCCO → N#CC(O)CCN + methane (C)", "delta_h_kj_per_mol": -11.5}
{"reaction": "Cc1ccc(C(N)=O)o1 + toluene (Cc1ccccc1) → NC(=O)c1ccc(Cc2ccccc2)o1 + methane (C)", "delta_h_kj_per_mol": -9.3}
{"reaction": "NC(=O)c1ccc(Cc2ccc(Cl)cc2)o1 + hydrogen chloride (Cl) → NC(=O)c1ccc(Cc2ccccc2)o1 + chlorine (ClCl)", "delta_h_kj_per_mol": 122.0}
{"reaction": "NC(=O)c1oc(Cc2ccccc2)cc1Cl + hydrogen chloride (Cl) → NC(=O)c1ccc(Cc2ccccc2)o1 + chlorine (ClCl)", "delta_h_kj_per_mol": 102.7}
{"reaction": "ammonia (N) + O=C(O)c1ccc(Cc2ccccc2)o1 → NC(=O)c1ccc(Cc2ccccc2)o1 + water (O)", "delta_h_kj_per_mol": -12.5}
{"reaction": "NC(=O)c1cc([N+](=O)[O-])c(Cc2ccccc2)o1 + water (O) → NC(=O)c1ccc(Cc2ccccc2)o1 + nitric acid (O[N+](=O)[O-])", "delta_h_kj_per_mol": 112.3}
{"reaction": "Cc1ccc(Cc2ccccc2)o1 + formamide (NC=O) → NC(=O)c1ccc(Cc2ccccc2)o1 + methane (C)", "delta_h_kj_per_mol": -35.3}
{"reaction": "NC(=O)c1ccc(Cc2ccc([N+](=O)[O-])cc2)o1 + water (O) → NC(=O)c1ccc(Cc2ccccc2)o1 + nitric acid (O[N+](=O)[O-])", "delta_h_kj_per_mol": 126.1}
{"reaction": "NC(=O)c1ccc(C(Cl)c2ccccc2)o1 + hydrogen chloride (Cl) → NC(=O)c1ccc(Cc2ccccc2)o1 + chlorine (ClCl)", "delta_h_kj_per_mol": 113.5}
{"reaction": "Nc1cncc(C2CC2Cl)c1 + hydrogen chloride (Cl) → Nc1cncc(C2CC2)c1 + chlorine (ClCl)", "delta_h_kj_per_mol": 114.2}
{"reaction": "Nc1cncc(C2(Cl)CC2)c1 + hydrogen chloride (Cl) → Nc1cncc(C2CC2)c1 + chlorine (ClCl)", "delta_h_kj_per_mol": 116.9}
{"reaction": "Nc1cc(C2CC2)cnc1[N+](=O)[O-] + water (O) → Nc1cncc(C2CC2)c1 + nitric acid (O[N+](=O)[O-])", "delta_h_kj_per_mol": 132.5}
{"reaction": "Nc1cnc([N+](=O)[O-])c(C2CC2)c1 + water (O) → Nc1cncc(C2CC2)c1 + nitric acid (O[N+](=O)[O-])", "delta_h_kj_per_mol": 118.2}
{"reaction": "CCCc1cncc(N)c1 → Nc1cncc(C2CC2)c1 + hydrogen ([H][H])", "delta_h_kj_per_mol": 149.3}
{"reaction": "Nc1cncc(C2CC2)c1Cl + hydrogen chloride (Cl) → Nc1cncc(C2CC2)c1 + chlorine (ClCl)", "delta_h_kj_per_mol": 125.9}
{"reaction": "CC(C)c1cncc(N)c1 → Nc1cncc(C2CC2)c1 + hydrogen ([H][H])", "delta_h_kj_per_mol": 153.5}
{"reaction": "Nc1cc(C2CC2)cnc1Cl + hydrogen chloride (Cl) → Nc1cncc(C2CC2)c1 + chlorine (ClCl)", "delta_h_kj_per_mol": 136.2}
{"reaction": "C=Cc1cccc(C=CCC(O)OC)c1 → C=Cc1cccc(C=CCC=O)c1 + methanol (CO)", "delta_h_kj_per_mol": 57.9}
{"reaction": "C=Cc1cccc(C=CC(Cl)C=O)c1 + hydrogen chloride (Cl) → C=Cc1cccc(C=CCC=O)c1 + chlorine (ClCl)", "delta_h_kj_per_mol": 114.8}
{"reaction": "CC(Br)c1cccc(C=CCC=O)c1 → C=Cc1cccc(C=CCC=O)c1 + hydrogen bromide (Br)", "delta_h_kj_per_mol": 69.0}
{"reaction": "C=Cc1cccc(C=CCC=O)c1[N+](=O)[O-] + water (O) → C=Cc1cccc(C=CCC=O)c1 + nitric acid (O[N+](=O)[O-])", "delta_h_kj_per_mol": 106.0}
{"reaction": "O=CCC=Cc1cccc(C2CC=CCC2)c1 → C=Cc1cccc(C=CCC=O)c1 + 1,3-butadiene (C=CC=C)", "delta_h_kj_per_mol": 156.5}
{"reaction": "C=Cc1cccc(CCCC=O)c1 → C=Cc1cccc(C=CCC=O)c1 + hydrogen ([H][H])", "delta_h_kj_per_mol": 116.1}
{"reaction": "C=Cc1cccc(C=C)c1 + propanal (CCC=O) → C=Cc1cccc(C=CCC=O)c1 + methane (C)", "delta_h_kj_per_mol": -16.4}
{"reaction": "C=Cc1cccc(C=CCC(O)C#N)c1 → C=Cc1cccc(C=CCC=O)c1 + hydrogen cyanide (C#N)", "delta_h_kj_per_mol": 63.5}